Heats of reaction (computed, gas phase, 298.15 K, machine-learned potential, ±3 kJ/mol)

reaction: type; ΔH (kJ/mol); Gibbs energy of reaction (kJ/mol)
CP(C)C(=S)Cc1ccc(F)cc1 + ClCl (chlorine) ⇌ CP(C)C(=S)C(Cl)c1ccc(F)cc1 + Cl (hydrogen chloride): chlorination of a saturated carbon; -110.0; -107.0
CP(C)C(=S)Cc1ccc(F)cc1 + C (methane) ⇌ CCc1ccc(F)cc1 + CP(C)C=S: exchange of groups with methane; 29.1; 16.1
CP(C)C(=S)Cc1ccc(F)cc1 + C (methane) ⇌ CC(=S)P(C)C + Cc1ccc(F)cc1: exchange of groups with methane; 9.7; -5.3
CP(C)C(=S)Cc1ccc(F)cc1 + O[N+](=O)[O-] (nitric acid) ⇌ CP(C)C(=S)Cc1ccc(F)cc1[N+](=O)[O-] + O (water): nitration of the aromatic ring with nitric acid; -112.6; -104.2
CP(C)C(=S)Cc1ccc(F)cc1 + O[N+](=O)[O-] (nitric acid) ⇌ CP(C)C(=S)Cc1ccc(F)c([N+](=O)[O-])c1 + O (water): nitration of the aromatic ring with nitric acid; -98.3; -91.4
CP(C)C(=S)Cc1ccc(F)cc1 + ClCl (chlorine) ⇌ CP(C)C(=S)Cc1ccc(F)c(Cl)c1 + Cl (hydrogen chloride): chlorination of the aromatic ring; -111.3; -108.2
CP(C)C(=S)Cc1ccc(F)cc1 + ClCl (chlorine) ⇌ CP(C)C(=S)Cc1ccc(F)cc1Cl + Cl (hydrogen chloride): chlorination of the aromatic ring; -121.9; -118.4
CP(C)C(=S)Cc1ccc(F)cc1 + ClCl (chlorine) ⇌ CP(CCl)C(=S)Cc1ccc(F)cc1 + Cl (hydrogen chloride): chlorination of a saturated carbon; -109.9; -104.5
CP(C)CC(=S)c1cccs1 + ClCl (chlorine) ⇌ CP(C)CC(=S)c1ccc(Cl)s1 + Cl (hydrogen chloride): chlorination of the aromatic ring; -107.4; -107.3
CP(C)CC(=S)c1cccs1 + ClCl (chlorine) ⇌ CP(C)C(Cl)C(=S)c1cccs1 + Cl (hydrogen chloride): chlorination of a saturated carbon; -109.3; -108.0
CP(C)CC(=S)c1cccs1 + C (methane) ⇌ CC(=S)c1cccs1 + CP(C)C: exchange of groups with methane; 14.3; 3.6
CP(C)CC(=S)c1cccs1 + O[N+](=O)[O-] (nitric acid) ⇌ CP(C)CC(=S)c1cc([N+](=O)[O-])cs1 + O (water): nitration of the aromatic ring with nitric acid; -118.6; -112.3
CP(C)CC(=S)c1cccs1 + O[N+](=O)[O-] (nitric acid) ⇌ CP(C)CC(=S)c1sccc1[N+](=O)[O-] + O (water): nitration of the aromatic ring with nitric acid; -91.9; -87.1
CP(C)CC(=S)c1cccs1 + ClCl (chlorine) ⇌ CP(CCl)CC(=S)c1cccs1 + Cl (hydrogen chloride): chlorination of a saturated carbon; -107.8; -106.9
CP(C)CC(=S)c1cccs1 + ClCl (chlorine) ⇌ CP(C)CC(=S)c1cc(Cl)cs1 + Cl (hydrogen chloride): chlorination of the aromatic ring; -114.7; -112.4
CP(C)CC(=S)c1cccs1 + C (methane) ⇌ CCP(C)C + S=Cc1cccs1: exchange of groups with methane; 37.9; 24.4
CP(C)CC(N)=S + C (methane) ⇌ CCP(C)C + NC=S: exchange of groups with methane; 41.9; 33.0
CP(C)CC(N)=S + ClCl (chlorine) ⇌ CP(C)C(Cl)C(N)=S + Cl (hydrogen chloride): chlorination of a saturated carbon; -115.8; -112.2
CP(C)CC(N)=S + ClCl (chlorine) ⇌ CP(CCl)CC(N)=S + Cl (hydrogen chloride): chlorination of a saturated carbon; -114.1; -107.7
CS(=O)(=O)C(=S)Cc1ccncc1 + ClCl (chlorine) ⇌ CS(=O)(=O)C(=S)Cc1ccncc1Cl + Cl (hydrogen chloride): chlorination of the aromatic ring; -117.4; -113.5
CS(=O)(=O)C(=S)Cc1ccncc1 + ClCl (chlorine) ⇌ O=S(=O)(CCl)C(=S)Cc1ccncc1 + Cl (hydrogen chloride): chlorination of a saturated carbon; -90.8; -86.6
CS(=O)(=O)C(=S)Cc1ccncc1 + O[N+](=O)[O-] (nitric acid) ⇌ CS(=O)(=O)C(=S)Cc1ccnc([N+](=O)[O-])c1 + O (water): nitration of the aromatic ring with nitric acid; -119.6; -112.3
CS(=O)(=O)C(=S)Cc1ccncc1 + ClCl (chlorine) ⇌ CS(=O)(=O)C(=S)Cc1ccnc(Cl)c1 + Cl (hydrogen chloride): chlorination of the aromatic ring; -128.6; -125.1
CS(=O)(=O)C(=S)Cc1ccncc1 + ClCl (chlorine) ⇌ CS(=O)(=O)C(=S)C(Cl)c1ccncc1 + Cl (hydrogen chloride): chlorination of a saturated carbon; -100.6; -97.4
CS(=O)(=O)C(=S)Cc1ccncc1 + O[N+](=O)[O-] (nitric acid) ⇌ CS(=O)(=O)C(=S)Cc1ccncc1[N+](=O)[O-] + O (water): nitration of the aromatic ring with nitric acid; -107.9; -100.1
CS(=O)(=O)C(=S)Cc1ccncc1 + C (methane) ⇌ CC(=S)S(C)(=O)=O + Cc1ccncc1: exchange of groups with methane; 3.5; -11.2
CS(=O)(=O)C(=S)Cc1ccncc1 + C (methane) ⇌ CCc1ccncc1 + CS(=O)(=O)C=S: exchange of groups with methane; 35.6; 22.6